Computed bond dissociation enthalpy by substituent (isolated molecules, 298.15 K, machine-learned potential, ±0.02 eV)

substituent: molecule; product; bond dissociation enthalpy (eV)
- vinyl: C=CCNC(=O)C(N)CN; C=C[CH]NC(=O)C(N)CN + [H]; 3.449
- formyl: NCC(N)C(=O)NCC=O; NCC(N)C(=O)N[CH]C=O + [H]; 3.449
- ethynyl: C#CCNC(=O)C(N)CN; C#C[CH]NC(=O)C(N)CN + [H]; 3.533
- phenyl: NCC(N)C(=O)NCc1ccccc1; NCC(N)C(=O)N[CH]c1ccccc1 + [H]; 3.600
- carboxy: NCC(N)C(=O)NCC(=O)O; NCC(N)C(=O)N[CH]C(=O)O + [H]; 3.638
- cyano: N#CCNC(=O)C(N)CN; N#C[CH]NC(=O)C(N)CN + [H]; 3.649
- methoxycarbonyl: COC(=O)CNC(=O)C(N)CN; COC(=O)[CH]NC(=O)C(N)CN + [H]; 3.678
- carbamoyl: NCC(N)C(=O)NCC(N)=O; NCC(N)C(=O)N[CH]C(N)=O + [H]; 3.694
- acetamido: CC(=O)NCNC(=O)C(N)CN; CC(=O)N[CH]NC(=O)C(N)CN + [H]; 3.970
- cyclopropyl: NCC(N)C(=O)NCC1CC1; NCC(N)C(=O)N[CH]C1CC1 + [H]; 3.971
- hydroxy: NCC(N)C(=O)NCO; NCC(N)C(=O)N[CH]O + [H]; 3.983
- nitro: NCC(N)C(=O)NC[N+](=O)[O-]; NCC(N)C(=O)N[CH][N+](=O)[O-] + [H]; 3.984
- methylsulfonyl: CS(=O)(=O)CNC(=O)C(N)CN; CS(=O)(=O)[CH]NC(=O)C(N)CN + [H]; 4.009
- dimethylphosphino: CP(C)CNC(=O)C(N)CN; CP(C)[CH]NC(=O)C(N)CN + [H]; 4.026
- methylthio: CSCNC(=O)C(N)CN; CS[CH]NC(=O)C(N)CN + [H]; 4.029
- H: CNC(=O)C(N)CN; [CH2]NC(=O)C(N)CN + [H]; 4.031
- ethyl: CCCNC(=O)C(N)CN; CC[CH]NC(=O)C(N)CN + [H]; 4.031
- amino: NCNC(=O)C(N)CN; N[CH]NC(=O)C(N)CN + [H]; 4.034
- benzyl: NCC(N)C(=O)NCCc1ccccc1; NCC(N)C(=O)N[CH]Cc1ccccc1 + [H]; 4.048
- aminomethyl: NCCNC(=O)C(N)CN; NC[CH]NC(=O)C(N)CN + [H]; 4.058
- mercapto: NCC(N)C(=O)NCS; NCC(N)C(=O)N[CH]S + [H]; 4.077
- trifluoromethyl: NCC(N)C(=O)NCC(F)(F)F; NCC(N)C(=O)N[CH]C(F)(F)F + [H]; 4.088
- methyl: CCNC(=O)C(N)CN; C[CH]NC(=O)C(N)CN + [H]; 4.090
- chloro: NCC(N)C(=O)NCCl; NCC(N)C(=O)N[CH]Cl + [H]; 4.092
- methoxy: COCNC(=O)C(N)CN; CO[CH]NC(=O)C(N)CN + [H]; 4.099
- isopropyl: CC(C)CNC(=O)C(N)CN; CC(C)[CH]NC(=O)C(N)CN + [H]; 4.100
- dimethylamino: CN(C)CNC(=O)C(N)CN; CN(C)[CH]NC(=O)C(N)CN + [H]; 4.107
- tert-butyl: CC(C)(C)CNC(=O)C(N)CN; CC(C)(C)[CH]NC(=O)C(N)CN + [H]; 4.120
- hydroxymethyl: NCC(N)C(=O)NCCO; NCC(N)C(=O)N[CH]CO + [H]; 4.155
- bromo: NCC(N)C(=O)NCBr; NCC(N)C(=O)N[CH]Br + [H]; 4.229
- fluoro: NCC(N)C(=O)NCF; NCC(N)C(=O)N[CH]F + [H]; 4.231
- acetoxy: CC(=O)OCNC(=O)C(N)CN; CC(=O)O[CH]NC(=O)C(N)CN + [H]; 4.248